Bond dissociation enthalpies (computed, gas phase, 298.15 K, ±0.5 kcal/mol)

**CCC(C)CCOC**

| bond | radicals formed | bond dissociation enthalpy (kcal/mol) |
| --- | --- | --- |
| C-O | CCC(C)CC[O] + [CH3] | 83.7 |
| C-O | [CH2]CC(C)CC + C[O] | 85.9 |
| C-C | [CH2]C(C)CC + [CH2]OC | 86.2 |
| C-C | [CH2]C + C[CH]CCOC | 86.6 |
| C-C | C[CH]CC + [CH2]COC | 87.8 |
| C-C | CC[CH]CCOC + [CH3] | 87.8 |
| C-C | [CH3] + [CH2]C(C)CCOC | 89.0 |
| C-H | CCC(C)C[CH]OC + [H] | 94.7 |
| C-H | [CH2]OCCC(C)CC + [H] | 96.1 |
| C-H | CC[C](C)CCOC + [H] | 96.7 |
| C-H | C[CH]C(C)CCOC + [H] | 98.7 |
| C-H | CCC(C)[CH]COC + [H] | 99.6 |
| C-H | [CH2]C(CC)CCOC + [H] | 101.1 |
| C-H | [CH2]CC(C)CCOC + [H] | 101.2 |

**C=CC(C)=Cc1ccccc1**

| bond | radicals formed | bond dissociation enthalpy (kcal/mol) |
| --- | --- | --- |
| C-H | [CH2]C(C=C)=Cc1ccccc1 + [H] | 86.0 |
| C-C | C=C[C]=Cc1ccccc1 + [CH3] | 89.7 |
| C-H | C=[C]C(C)=Cc1ccccc1 + [H] | 96.2 |
| C-H | C=CC(C)=[C]c1ccccc1 + [H] | 102.2 |
| C-C | [CH]=C + C[C]=Cc1ccccc1 | 110.3 |
| C-H | C=CC(C)=Cc1c[c]ccc1 + [H] | 111.1 |
| C-H | [CH]=CC(C)=Cc1ccccc1 + [H] | 111.2 |
| C-H | C=CC(C)=Cc1[c]cccc1 + [H] | 111.8 |
| C-H | C=CC(C)=Cc1cc[c]cc1 + [H] | 112.8 |
| C-C | [CH]=C(C)C=C + [c]1ccccc1 | 114.9 |

**COC(=O)CC=Cc1cccc(C(=O)OC)c1**

| bond | radicals formed | bond dissociation enthalpy (kcal/mol) |
| --- | --- | --- |
| C-C | CO[C]=O + [CH2]C=Cc1cccc(C(=O)OC)c1 | 74.3 |
| C-H | COC(=O)[CH]C=Cc1cccc(C(=O)OC)c1 + [H] | 77.2 |
| C-O | COC(=O)CC=Cc1cccc(C([O])=O)c1 + [CH3] | 87.5 |
| C-O | [CH3] + COC(=O)c1cccc(C=CCC([O])=O)c1 | 87.9 |
| C-C | [CH2]C(=O)OC + [CH]=Cc1cccc(C(=O)OC)c1 | 97.0 |
| C-H | [CH2]OC(=O)c1cccc(C=CCC(=O)OC)c1 + [H] | 99.2 |
| C-H | [CH2]OC(=O)CC=Cc1cccc(C(=O)OC)c1 + [H] | 99.6 |
| C-O | C[O] + COC(=O)c1cccc(C=CC[C]=O)c1 | 100.2 |
| C-O | COC(=O)CC=Cc1cccc([C]=O)c1 + C[O] | 100.5 |
| C-H | COC(=O)CC=[C]c1cccc(C(=O)OC)c1 + [H] | 104.8 |
| C-C | COC(=O)CC=Cc1c[c]ccc1 + CO[C]=O | 107.8 |
| C-H | COC(=O)C[C]=Cc1cccc(C(=O)OC)c1 + [H] | 110.4 |
| C-H | COC(=O)CC=Cc1[c]ccc(C(=O)OC)c1 + [H] | 112.4 |
| C-H | COC(=O)CC=Cc1c[c]cc(C(=O)OC)c1 + [H] | 112.9 |
| C-H | COC(=O)CC=Cc1[c]c(C(=O)OC)ccc1 + [H] | 114.0 |
| C-H | COC(=O)CC=Cc1cc[c]c(C(=O)OC)c1 + [H] | 114.0 |
| C-C | [CH]=CCC(=O)OC + COC(=O)c1c[c]ccc1 | 117.2 |